# Enthalpies of isomers (calculated, gas phase, 298.15 K, machine-learned potential, ±0.012 eV)

## C5H3NO2

isomer	ΔH relative to the lowest isomer listed (eV)
C=CC(=O)C(=O)C#N	0.716
N#Cc1ccc(O)o1	0.000
C#Cc1cc(O)on1	2.237
C#Cc1nc(O)co1	1.296
C#Cc1coc(O)n1	1.065
N#Cc1cocc1O	0.173
C#CN(C#C)C(=O)O	2.634
C#Cc1cc(O)no1	2.192

## C5H5Cl2NO2

isomer	ΔH relative to the lowest isomer listed (eV)
O=C1NC(=O)[C@@H](CCl)[C@H]1Cl	0.059
O=C1NC(=O)[C@H](CCl)[C@H]1Cl	0.000